Bond strengths, computed (gas phase, 298.15 K, from a machine-learned potential, ±0.02 eV)

COC1CC(CO)C(=O)O1

bond	radicals formed	bond dissociation enthalpy (eV)
C-C	COC1C[CH]C(=O)O1 + [CH2]O	3.645
C-O	[CH3] + [O]C1CC(CO)C(=O)O1	3.736
C-O	C[O] + O=C1O[CH]CC1CO	4.017
C-H	COC1C[C](CO)C(=O)O1 + [H]	4.067
C-H	COC1CC([CH]O)C(=O)O1 + [H]	4.097
C-O	[CH2]C1CC(OC)OC1=O + [OH]	4.206
C-H	[CH2]OC1CC(CO)C(=O)O1 + [H]	4.258
C-H	CO[C]1CC(CO)C(=O)O1 + [H]	4.268
C-H	COC1[CH]C(CO)C(=O)O1 + [H]	4.404
O-H	COC1CC(C[O])C(=O)O1 + [H]	4.643

COC1CC(CO)OC1=O

bond	radicals formed	bond dissociation enthalpy (eV)
C-O	C[O] + O=C1[CH]CC(CO)O1	3.437
C-O	[CH3] + [O]C1CC(CO)OC1=O	3.701
C-H	CO[C]1CC(CO)OC1=O + [H]	3.732
C-C	COC1C[CH]OC1=O + [CH2]O	3.827
C-H	COC1CC([CH]O)OC1=O + [H]	4.165
C-O	[CH2]C1CC(OC)C(=O)O1 + [OH]	4.180
C-H	[CH2]OC1CC(CO)OC1=O + [H]	4.235
C-H	COC1C[C](CO)OC1=O + [H]	4.243
C-H	COC1[CH]C(CO)OC1=O + [H]	4.401
O-H	COC1CC(C[O])OC1=O + [H]	4.658

COC1CC(F)C(=O)O1

bond	radicals formed	bond dissociation enthalpy (eV)
C-O	[CH3] + [O]C1CC(F)C(=O)O1	3.749
C-O	C[O] + O=C1O[CH]CC1F	4.019
C-H	COC1C[C](F)C(=O)O1 + [H]	4.063
C-H	[CH2]OC1CC(F)C(=O)O1 + [H]	4.269
C-H	CO[C]1CC(F)C(=O)O1 + [H]	4.273
C-H	COC1[CH]C(F)C(=O)O1 + [H]	4.468
C-F	COC1C[CH]C(=O)O1 + [F]	4.491

COC1CC(N(C)C)OC1=O

bond	radicals formed	bond dissociation enthalpy (eV)
C-O	C[O] + CN(C)C1C[CH]C(=O)O1	3.407
C-N	C[N]C1CC(OC)C(=O)O1 + [CH3]	3.521
C-N	COC1C[CH]OC1=O + C[N]C	3.633
C-H	CO[C]1CC(N(C)C)OC1=O + [H]	3.702
C-O	[CH3] + CN(C)C1CC([O])C(=O)O1	3.713
C-H	COC1C[C](N(C)C)OC1=O + [H]	4.096
C-H	[CH2]N(C)C1CC(OC)C(=O)O1 + [H]	4.097
C-H	[CH2]OC1CC(N(C)C)OC1=O + [H]	4.232
C-H	COC1[CH]C(N(C)C)OC1=O + [H]	4.337

COC1CC(N)C(=O)O1

bond	radicals formed	bond dissociation enthalpy (eV)
C-H	COC1C[C](N)C(=O)O1 + [H]	3.510
C-N	COC1C[CH]C(=O)O1 + [NH2]	3.540
C-O	[CH3] + NC1CC([O])OC1=O	3.712
C-O	C[O] + NC1C[CH]OC1=O	4.005
C-H	[CH2]OC1CC(N)C(=O)O1 + [H]	4.255
C-H	CO[C]1CC(N)C(=O)O1 + [H]	4.256
N-H	COC1CC([NH])C(=O)O1 + [H]	4.358
C-H	COC1[CH]C(N)C(=O)O1 + [H]	4.423

COC1CC(O)C(=O)O1

bond	radicals formed	bond dissociation enthalpy (eV)
C-H	COC1C[C](O)C(=O)O1 + [H]	3.688
C-O	[CH3] + [O]C1CC(O)C(=O)O1	3.730
C-O	COC1C[CH]C(=O)O1 + [OH]	3.892
C-O	C[O] + O=C1O[CH]CC1O	4.018
C-H	[CH2]OC1CC(O)C(=O)O1 + [H]	4.263
C-H	CO[C]1CC(O)C(=O)O1 + [H]	4.276
C-H	COC1[CH]C(O)C(=O)O1 + [H]	4.480
O-H	COC1CC([O])C(=O)O1 + [H]	4.725

COC1CC(O)OC1=O

bond	radicals formed	bond dissociation enthalpy (eV)
C-O	C[O] + O=C1[CH]CC(O)O1	3.461
C-O	[CH3] + [O]C1CC(O)OC1=O	3.692
C-H	CO[C]1CC(O)OC1=O + [H]	3.758
C-H	[CH2]OC1CC(O)OC1=O + [H]	4.264
C-H	COC1C[C](O)OC1=O + [H]	4.268
C-O	COC1C[CH]OC1=O + [OH]	4.406
C-H	COC1[CH]C(O)OC1=O + [H]	4.469
O-H	COC1CC([O])OC1=O + [H]	4.655

COC1CC(OC(C)=O)OC1=O

bond	radicals formed	bond dissociation enthalpy (eV)
C-O	C[O] + CC(=O)OC1C[CH]C(=O)O1	3.452
C-O	[CH3] + CC(=O)OC1CC([O])C(=O)O1	3.733
C-H	CO[C]1CC(OC(C)=O)OC1=O + [H]	3.735
C-O	COC1C[CH]OC1=O + CC([O])=O	3.968
C-C	COC1CC(O[C]=O)OC1=O + [CH3]	4.102
C-O	COC1CC([O])OC1=O + C[C]=O	4.219
C-H	[CH2]OC1CC(OC(C)=O)OC1=O + [H]	4.252
C-H	[CH2]C(=O)OC1CC(OC)C(=O)O1 + [H]	4.278
C-H	COC1C[C](OC(C)=O)OC1=O + [H]	4.371
C-H	COC1[CH]C(OC(C)=O)OC1=O + [H]	4.441